# Computed geometry (isolated molecules, Å, at the energy minimum)

22
C9H7ClF3NO
C -0.4023 -1.7456 1.3408
O 1.3968 0.4155 1.5930
C -0.9600 -2.5832 -1.2380
F -0.5146 3.7045 -0.9161
H 2.0527 2.4141 0.6374
C -0.2509 -1.4055 -1.0446
F 0.9540 4.7536 0.2697
F -0.3464 3.2983 1.1906
H 0.0978 1.1343 -1.1742
H -0.1602 -1.4059 2.3367
H 1.9384 2.8244 -1.0900
C 0.0226 -0.9830 0.2551
C 1.3812 2.5023 -0.2122
H -1.9563 -4.2526 -0.3439
C -1.1194 -2.9145 1.1281
N 0.7614 1.2247 -0.4263
Cl -1.2846 -3.1163 -2.8517
H -1.4574 -3.5020 1.9694
C 0.7866 0.2682 0.5519
C -1.4045 -3.3421 -0.1644
H 0.1062 -0.8614 -1.9073
C 0.3589 3.5720 0.0960
SMILES: O=C(NCC(F)(F)F)c1cccc(Cl)c1

32
C13H16N2O
C -2.5185 -2.0076 -1.3011
H -1.3508 0.4332 -1.1146
H 1.4748 -2.7910 -2.6877
H -3.0215 -1.2721 -1.9410
C 1.4270 3.1464 4.1216
H -2.0357 -3.2213 -3.0139
C 1.3110 -0.6711 -2.1356
H 2.2958 -0.6181 -1.6795
H 1.4713 4.9183 2.9109
N -0.1739 1.3320 0.6883
C -0.9359 -0.3871 -0.5155
H 1.0892 0.2666 -2.6445
N -0.4460 0.1189 0.7572
H 0.4837 -1.9388 -0.6020
H -3.2749 -2.6586 -0.8697
C 1.1009 1.7906 4.1731
C 0.6944 3.2336 1.8323
C 0.9795 -1.8914 -3.0523
H -1.0829 -3.6112 -1.5708
C -1.5141 -2.7959 -2.1544
C 1.2229 3.8676 2.9519
C 0.3719 1.8829 1.8897
H 0.5240 3.7676 0.9084
H 1.1391 -1.7911 -4.1235
C 0.5721 1.1525 3.0619
O -1.9352 -1.3377 -0.1846
H 0.3091 0.1056 3.0835
C 0.1326 -1.1417 -1.2631
H 1.2601 1.2336 5.0857
C -0.4631 -1.7760 -2.5153
H 1.8376 3.6353 4.9935
H -0.9444 -0.9742 -3.0888
SMILES: c1ccc(/N=N/[C@@H]2OCC[C@@H]3CC[C@H]32)cc1

32
C13H16N2O
C 2.5722 0.7121 -3.1003
C 0.9398 -0.2376 -4.6016
H -1.1672 -2.2686 3.3525
H -1.1129 0.5253 4.0369
C -1.1612 -1.9952 1.1733
H 3.5786 1.0596 -2.9146
C 1.6274 0.7679 -2.0876
C -0.2475 0.6070 3.3762
H 0.5631 1.9750 1.9251
N -0.4055 0.7945 -0.2656
H 0.4180 -2.7071 2.6673
H -2.3261 -0.4961 2.1715
O -1.4681 1.8260 1.5686
C -0.3666 1.8522 2.4871
H -0.5343 2.7492 3.0782
H 0.6499 0.6996 3.9913
C -0.0135 -0.1839 -3.5904
C 2.2319 0.2100 -4.3570
H -0.4380 -2.0886 0.3639
C -1.5290 0.7316 0.6746
C -0.2103 -0.5405 2.3981
C -0.4476 -2.0575 2.5611
H 2.9759 0.1686 -5.1398
H -2.0047 -2.6561 0.9917
H 0.6652 -0.4231 1.7511
H 1.8718 1.1541 -1.1096
H -2.4627 0.8421 0.1248
C 0.3309 0.3177 -2.3408
H -1.0275 -0.5224 -3.7496
C -1.4520 -0.5219 1.5139
H 0.6745 -0.6262 -5.5743
N -0.7245 0.3321 -1.3761
SMILES: c1ccc(/N=N/[C@@H]2OCC[C@H]3CC[C@@H]32)cc1

24
C10H10ClNO2
C 0.7024 -0.7518 0.3476
C -1.2165 2.2487 -0.8589
C -2.5971 2.7728 -0.5409
C -2.2397 2.4471 -1.9518
C -1.5503 -1.2761 -0.1355
N -1.8424 -0.0454 -0.4989
C 2.0862 -1.0781 0.8018
H 3.7766 -2.1590 2.4954
O 2.9818 -0.2742 0.8556
H 4.2618 -2.5220 0.8308
H -2.6615 1.5449 -2.3672
C 3.5248 -2.7247 1.6028
C -0.8652 0.8746 -0.4503
C 0.4234 0.5556 -0.0311
H -3.2536 2.0846 -0.0309
H -0.1325 -2.7335 0.5835
H 1.2023 1.3026 0.0059
H 3.4737 -3.7848 1.8198
C -0.3029 -1.7087 0.2994
H -2.6739 3.8095 -0.2525
O 2.2153 -2.3645 1.1447
Cl -2.8415 -2.4312 -0.2120
H -2.0697 3.2580 -2.6426
H -0.4014 2.9556 -0.8145
SMILES: COC(=O)c1cc(Cl)nc(C2CC2)c1

45
C16H24N2O3
H -1.0694 0.6228 -3.1183
C -1.6148 -0.0032 -1.1344
H 0.9075 -0.4605 -2.4676
H -4.0379 3.0425 -1.2204
C -2.5518 1.9155 -2.2850
H 2.9116 -2.5153 1.7085
C 0.2645 2.5585 0.9378
H 0.6207 -0.0953 2.9563
H -2.5849 2.5441 -3.1640
H 3.2269 -1.4484 0.3463
N 0.1092 -2.2393 -3.1008
H 3.1257 -0.1851 2.4497
C -1.4871 -2.4867 -0.8923
O 1.0308 0.1534 -0.0862
O 1.0215 -2.0779 -4.1589
C 1.6941 2.2383 2.8110
H 2.5222 2.8005 2.3551
H 0.6833 -2.9265 1.0515
H -0.8456 -3.3646 -0.8924
H -2.0396 -2.4544 0.0461
H -3.9519 1.5687 0.7728
O 1.2379 -0.8411 2.9373
H 2.1057 1.5270 3.5235
C 0.1943 -1.2612 -2.2921
H -2.4291 -0.3422 0.8312
H -0.3501 2.0803 0.1836
C 2.2051 -0.5084 1.9553
C -3.3176 1.3683 -0.0795
H 1.0641 2.9396 3.3536
C 2.4821 -1.7253 1.0946
N 0.8840 1.5588 1.8035
C 1.7188 0.6344 1.0421
H -2.1979 -2.5884 -1.7092
C 1.1960 -2.2080 0.4142
H 1.0211 3.1800 0.4376
C -2.4522 0.2829 -0.0512
H 2.5967 1.1577 0.6330
H -0.3632 3.2041 1.5494
C 0.2608 -1.0263 0.1541
H 1.4404 -2.7111 -0.5228
H 0.8576 -2.8588 -4.6919
C -1.6868 0.8239 -2.2541
C -0.6702 -1.2032 -1.0626
H -0.3654 -0.8651 1.0331
C -3.3675 2.1953 -1.1974
SMILES: CN(C)[C@@H]1O[C@@H]([C@](C)(/C=N/O)c2ccccc2)CC[C@@H]1O

45
C16H24N2O3
H -2.3863 -0.0822 3.8884
H -0.2390 2.1687 1.8602
O 2.2368 1.7493 2.2562
C -1.9232 0.9146 -3.5286
C 1.2053 -2.0818 -1.6904
H -0.1923 -1.1785 0.5387
C 0.6388 -0.5433 0.2225
C -1.4533 0.4354 3.6752
H -3.7649 -1.4510 -1.9662
C 0.7922 -0.6566 -1.3105
C -2.3443 0.7225 1.4860
C -0.0226 1.0901 1.8430
H 4.4145 0.6849 -3.1400
C -0.6915 0.6638 -2.9286
C -3.0375 0.1621 -3.1847
N -1.1736 0.3120 2.2533
H -0.6713 -0.0285 4.2713
H 2.2145 1.7724 1.2946
H 1.6875 1.3896 -1.4837
C -2.9083 -0.8503 -2.2392
H 0.9255 -1.2714 2.9153
H -2.0050 1.6994 -4.2675
N 2.8638 -0.0241 -2.3854
H -2.1318 0.6604 0.4226
H 2.7466 -0.3879 0.6241
C 1.8803 -0.9285 1.0133
H -3.9933 0.3561 -3.6498
H 1.2030 -2.1906 -2.7728
H 2.6135 -0.7632 3.0433
H -2.6451 1.7539 1.7237
H -1.5658 1.4825 3.9942
H 0.1622 1.2566 -3.2251
H 2.2047 -2.3151 -1.3328
C 1.8297 0.3435 -1.7424
O 3.6852 1.0829 -2.6601
C -1.6791 -1.0963 -1.6417
H 0.5005 -2.7988 -1.2703
H 1.0599 1.0605 3.7202
H -3.1746 0.0576 1.7178
C -0.5510 -0.3380 -1.9695
O 0.2900 0.8237 0.4827
C 1.2358 0.8341 2.6711
C 1.6852 -0.6091 2.4942
H 2.0827 -1.9915 0.8874
H -1.6043 -1.8898 -0.9101
SMILES: CN(C)[C@@H]1O[C@@H]([C@](C)(/C=N/O)c2ccccc2)CC[C@H]1O